**Computed geometry and vibrations (isolated molecules, Å, at the energy minimum)**

**C#Cc1nc(C)c(C#C/N=C\C2CCCCC2)c(S)n1, C16H17N3S**

Vibrational wavenumbers, cm⁻¹: 6, 27, 37, 40, 64, 65, 105, 124, 124, 131, 187, 211, 220, 233, 273, 297, 326, 340, 348, 351, 365, 407, 408, 440, 461, 481, 485, 529, 559, 571, 593, 613, 620, 658, 664, 693, 701, 799, 806, 817, 858, 881, 885, 913, 924, 931, 958, 973, 990, 998, 1027, 1052, 1060, 1071, 1095, 1121, 1125, 1181, 1211, 1225, 1253, 1264, 1293, 1302, 1323, 1325, 1337, 1365, 1376, 1377, 1388, 1391, 1394, 1406, 1422, 1446, 1477, 1485, 1487, 1490, 1492, 1496, 1509, 1555, 1584, 1659, 2178, 2251, 2705, 3010, 3012, 3018, 3025, 3029, 3032, 3049, 3072, 3077, 3079, 3080, 3086, 3114, 3119, 3166, 3462
Zero-point energy: 772.3 kJ/mol
Entropy at 298.15 K (vibrations below 60 cm^-1 counted as 60): 607.8 J/(mol K)
Rotational constants (GHz): 0.638, 0.153, 0.129

37
C16H17N3S
H -1.4565 -0.5750 -0.4849
C 4.8716 1.9597 5.0609
C -3.8317 1.4118 -1.7348
H -2.1530 2.6616 -2.2820
C 3.4545 -0.9456 1.6081
C -1.5054 0.6078 -2.2740
H -1.7420 0.4656 -3.3337
C 0.8271 -1.5635 -0.7911
C 1.5039 -1.0795 0.0931
H -4.4102 2.2296 -1.3036
H -4.1620 1.3008 -2.7721
C -2.3454 1.7506 -1.7139
S 0.2154 1.3769 1.2286
N 0.1990 -2.1811 -1.8010
N 2.3925 1.3141 2.7501
C -0.9841 -1.8054 -2.1344
C 2.2262 -0.4542 1.1397
H -3.4658 -1.9516 -0.9886
C -3.2776 -1.0328 -1.5469
H 3.3744 -3.0105 1.0780
N 4.1151 -0.3388 2.5956
H 4.2697 -2.0116 -0.0481
C 4.0652 -2.1706 1.0106
H 0.2578 2.3755 2.1190
H -2.0347 1.9463 -0.6837
H -5.1663 -0.1348 -1.0253
C 1.7402 0.7034 1.7665
H -1.4249 -2.3401 -2.9732
H 5.4058 2.4432 5.8407
H -3.5798 -1.2198 -2.5829
H 4.9874 -2.4068 1.5309
H -3.8543 0.2516 0.0749
C 3.5520 0.7571 3.1137
C -4.1058 0.1154 -0.9811
C 4.2688 1.4104 4.1738
H -0.4421 0.8443 -2.2074
C -1.7848 -0.7040 -1.5215

**c1cc2[nH]ncc2c2c1NCO2, C8H7N3O**

Vibrational wavenumbers, cm⁻¹: 132, 167, 243, 267, 278, 346, 404, 473, 481, 531, 577, 642, 669, 681, 754, 759, 792, 809, 859, 869, 923, 942, 943, 1028, 1072, 1084, 1116, 1138, 1162, 1224, 1270, 1272, 1308, 1326, 1366, 1411, 1437, 1449, 1460, 1514, 1525, 1539, 1639, 1693, 3053, 3160, 3198, 3213, 3267, 3491, 3696
Zero-point energy: 386.7 kJ/mol
Entropy at 298.15 K (vibrations below 60 cm^-1 counted as 60): 374.7 J/(mol K)
Rotational constants (GHz): 2.152, 0.814, 0.596

19
C8H7N3O
C 1.9043 0.1612 0.7224
C 0.9778 1.2127 0.6620
C 0.1905 -1.2405 -0.2150
H 2.9049 0.3127 1.0991
N 1.0853 2.5233 1.0193
C -1.6355 -1.8833 -1.3419
C -0.3394 1.0727 0.1735
H 1.8812 2.9990 1.3979
N -0.4665 -2.4306 -0.6810
C 1.4923 -1.0818 0.2694
H -0.7404 -3.0031 0.1096
H 2.1672 -1.9252 0.2900
N -0.0515 3.2225 0.8032
C -0.7080 -0.1973 -0.2681
C -0.9161 2.3664 0.2952
H -2.5103 -2.5155 -1.2385
H -1.9083 2.6909 0.0369
H -1.4058 -1.6954 -2.3915
O -1.9219 -0.5886 -0.7424